# Computed isomers (isolated molecules, 298.15 K)

## C9H14O2 (±0.5 kcal/mol)

| isomer | enthalpy above the lowest of these (kcal/mol) |
| --- | --- |
| CC(=O)OC#CCC(C)(C)C | 21.0 |
| C=C[C@H](CC1CC1)OC(C)=O | 8.0 |
| C#C[C@H](CC(C)C)OC(C)=O | 13.6 |
| CC(C)(C)C#CCCC(=O)O | 0.0 |

## C16H22N4O4 (±0.3 kcal/mol)

| isomer | enthalpy above the lowest of these (kcal/mol) |
| --- | --- |
| COC(=O)[C@H]1CCN[C@H]2CCCC[C@@]3(NC(=O)c4cnno4)C[C@@]213 | 25.4 |
| COC(=O)[C@H]1CCN[C@@H]2CCCC[C@]3(NC(=O)c4cnno4)C[C@]213 | 20.7 |
| COC(=O)[C@H]1CCN[C@H]2CCCC[C@@]3(NC(=O)c4cnno4)C[C@]213 | 0.0 |

## C8H14O3 (±0.5 kcal/mol)

| isomer | enthalpy above the lowest of these (kcal/mol) |
| --- | --- |
| COC(=O)[C@H]1CCC[C@@H](C)O1 | 12.1 |
| CC(=O)CCOCCC(C)=O | 23.3 |
| CC[C@H]1CCC[C@@H](C(=O)O)O1 | 0.0 |
| COC(=O)COCC1CCC1 | 41.5 |

## C11H12F3N5O3 (±0.3 kcal/mol)

| isomer | enthalpy above the lowest of these (kcal/mol) |
| --- | --- |
| CC(=O)NCC(C)(C)O/N=C(/c1noc(C#N)n1)C(F)(F)F | 2.1 |
| CC(=O)NCC(C)(C)O/N=C(\c1noc(C#N)n1)C(F)(F)F | 0.0 |

## C8H16SSi (±0.5 kcal/mol)

| isomer | enthalpy above the lowest of these (kcal/mol) |
| --- | --- |
| C[Si](C)(C)CC(=S)C1CC1 | 0.0 |
| C[Si](C)(C)C(=S)CC1CC1 | 10.2 |
| C=C[C@H]([SiH3])C[C@@H](C=C)SC | 36.4 |

## C7H13NOS (±0.2 kcal/mol)

| isomer | enthalpy above the lowest of these (kcal/mol) |
| --- | --- |
| CS/C=C/C(=O)CN(C)C | 0.4 |
| CS/C=C\C(=O)CN(C)C | 0.0 |

## C9H14O2S (±0.5 kcal/mol)

| isomer | enthalpy above the lowest of these (kcal/mol) |
| --- | --- |
| COC(=O)[C@H]1C[C@H]2CCS[C@H]2C1 | 12.4 |
| C=C/C=C(\C(=O)C(C)C)[S@](C)=O | 63.8 |
| O=C(O[C@H]1CCCCS1)C1CC1 | 30.9 |
| CS[C@H]1C[C@H](C(C)=O)CCC1=O | 20.3 |
| CC(=O)[C@H]1C[C@@H](C)C[C@H](C=O)S1 | 24.4 |
| O=C(O)[C@H]1C[C@H]2CCCS[C@@H]2C1 | 2.4 |
| C1C[C@H]2CSC[C@@H]3OCO[C@]23C1 | 31.1 |
| C1CS[C@H]2O[C@H]3OCC[C@H]3[C@@H]2C1 | 31.7 |
| O=C(O)[C@H]1CCC[C@@H]2CCS[C@@H]21 | 0.0 |
| CC(=O)[C@@H]1CCCS[C@@H]1C(C)=O | 17.4 |
| C=C/C=C(/C(=O)[S@](C)=O)C(C)C | 66.4 |
| CS[C@H]1CCC(=O)[C@H](C(C)=O)C1 | 20.9 |

## C4H5NO3 (±0.4 kcal/mol)

| isomer | enthalpy above the lowest of these (kcal/mol) |
| --- | --- |
| COOC(=O)CC#N | 82.6 |
| N#C[C@H](CO)C(=O)O | 13.0 |
| CC(=O)OOCC#N | 80.4 |
| COC(=O)CN=C=O | 11.9 |
| O=C=NCCC(=O)O | 0.0 |
| C#C[C@H](C)O[N+](=O)[O-] | 144.5 |